Bond lengths and angles, computed (gas phase, atoms numbered as in the SMILES, hydrogens last):

CC[C@@H]1C[C@H](N(C)C)CC[C@@H]1N(C)C

bond	length (Å)
C1-C2	1.524
C2-C3	1.534
C3-C4	1.537
C4-C5	1.533
C5-N6	1.469
N6-C7	1.454
N6-C8	1.454
C5-C9	1.525
C9-C10	1.524
C10-C11	1.527
C11-N12	1.467
N12-C13	1.454
N12-C14	1.454
C11-C3	1.540

angle	value (degrees)
C1-C2-C3	112.1
C2-C3-C4	113.6
C2-C3-C11	113.2
C4-C3-C11	109.9
C3-C4-C5	115.8
C4-C5-N6	113.5
C4-C5-C9	107.1
N6-C5-C9	112.0
C5-N6-C7	111.1
C5-N6-C8	111.6
C7-N6-C8	108.5
C5-C9-C10	112.0
C9-C10-C11	110.3
C10-C11-N12	112.1

CC[C@@H]1C[C@@H](N(C)C)CC[C@@H]1S(C)(=O)=O

bond	length (Å)
C1-C2	1.523
C2-C3	1.534
C3-C4	1.534
C4-C5	1.532
C5-N6	1.465
N6-C7	1.452
N6-C8	1.451
C5-C9	1.524
C9-C10	1.528
C10-C11	1.527
C11-S12	1.791
S12-C13	1.770
S12=O14	1.436
S12=O15	1.437
C11-C3	1.539

angle	value (degrees)
C1-C2-C3	112.8
C2-C3-C4	113.5
C2-C3-C11	113.7
C4-C3-C11	106.8
C3-C4-C5	112.1
C4-C5-N6	115.3
C4-C5-C9	109.5
N6-C5-C9	111.3
C5-N6-C7	114.4
C5-N6-C8	111.9
C7-N6-C8	110.0
C5-C9-C10	111.2
C9-C10-C11	110.4
C10-C11-S12	111.8

CC[C@@H]1C[C@H](N(C)C)CC[C@@H]1S(C)(=O)=O

bond	length (Å)
C1-C2	1.522
C2-C3	1.529
C3-C4	1.530
C4-C5	1.525
C5-N6	1.463
N6-C7	1.450
N6-C8	1.453
C5-C9	1.532
C9-C10	1.525
C10-C11	1.532
C11-S12	1.801
S12-C13	1.771
S12=O14	1.438
S12=O15	1.436
C11-C3	1.544

angle	value (degrees)
C1-C2-C3	114.0
C2-C3-C4	111.3
C2-C3-C11	115.6
C4-C3-C11	112.1
C3-C4-C5	112.6
C4-C5-N6	110.8
C4-C5-C9	110.7
N6-C5-C9	115.3
C5-N6-C7	112.4
C5-N6-C8	114.3
C7-N6-C8	110.0
C5-C9-C10	110.2
C9-C10-C11	113.1
C10-C11-S12	113.1